Calculated forces (±0.00018 hartree/bohr), one bond to hydrogen stretched or pressed. Atoms in the order of the SMILES, hydrogens last

molecule	bond	relaxed length (bohr)	length (bohr)	force on H, away from its neighbour (hartree/bohr)	energy above the relaxed shape (hartree)
C=CC/C=C/[C@H](Br)OC=C	C3–H14	2.063	2.268	-0.0499	0.0057
O=[N+]([O-])/C=C\COC(F)(F)F	C4–H12	2.033	2.440	-0.0851	0.0212
NC/C=C/C=C/C=C\c1ccc([N+](=O)[O-])cc1	C7–H26	2.050	1.804	0.1271	0.0137
C[C@H]1C[C@H]1/C=C\CF	C1–H9	2.057	2.674	-0.0879	0.0367
C=C[C@H]1C(=O)NC(=O)[C@@H]1c1ccc(Cl)cc1	C9–H22	2.066	1.901	0.0709	0.0054
CP(C)C[C@H](C#N)CC(=O)O	C1–H14	2.058	2.674	-0.0877	0.0366